Computed bond strengths (isolated molecules, 298.15 K, from a machine-learned potential, ±0.5 kcal/mol):

FC(F)(F)c1cccnc1C1CC1

| bond | radicals formed | bond dissociation enthalpy (kcal/mol) |
| --- | --- | --- |
| C-F | fluorine atom, [F] + F[C](F)c1cccnc1C1CC1 | 121.1 |
| C-C | F[C](F)F + [c]1cccnc1C1CC1 | 108.9 |
| C-C | FC(F)(F)c1[c]nccc1 + [CH]1CC1 | 111.0 |
| C-H | FC(F)(F)c1[c]ccnc1C1CC1 + hydrogen atom, [H] | 113.3 |
| C-H | FC(F)(F)c1c[c]cnc1C1CC1 + hydrogen atom, [H] | 114.4 |
| C-H | FC(F)(F)c1cc[c]nc1C1CC1 + hydrogen atom, [H] | 107.2 |
| C-H | FC(F)(F)c1cccnc1[C]1CC1 + hydrogen atom, [H] | 100.7 |
| C-H | FC(F)(F)c1cccnc1C1[CH]C1 + hydrogen atom, [H] | 109.1 |

FC(F)(F)c1ncccc1-c1ccccc1

| bond | radicals formed | bond dissociation enthalpy (kcal/mol) |
| --- | --- | --- |
| C-F | fluorine atom, [F] + F[C](F)c1ncccc1-c1ccccc1 | 118.3 |
| C-C | F[C](F)F + [c]1ncccc1-c1ccccc1 | 99.5 |
| C-C | FC(F)(F)c1[c]cccn1 + phenyl radical, [c]1ccccc1 | 115.5 |
| C-H | FC(F)(F)c1n[c]ccc1-c1ccccc1 + hydrogen atom, [H] | 108.2 |
| C-H | FC(F)(F)c1nc[c]cc1-c1ccccc1 + hydrogen atom, [H] | 113.5 |
| C-H | FC(F)(F)c1ncc[c]c1-c1ccccc1 + hydrogen atom, [H] | 112.7 |
| C-H | FC(F)(F)c1ncccc1-c1[c]cccc1 + hydrogen atom, [H] | 113.4 |
| C-H | FC(F)(F)c1ncccc1-c1c[c]ccc1 + hydrogen atom, [H] | 112.9 |
| C-H | FC(F)(F)c1ncccc1-c1cc[c]cc1 + hydrogen atom, [H] | 113.0 |

FC(F)(F)c1ncccc1S

| bond | radicals formed | bond dissociation enthalpy (kcal/mol) |
| --- | --- | --- |
| C-F | fluorine atom, [F] + F[C](F)c1ncccc1S | 118.4 |
| C-C | F[C](F)F + Sc1[c]nccc1 | 101.3 |
| C-S | FC(F)(F)c1[c]cccn1 + sulfanyl radical, [SH] | 86.4 |
| C-H | FC(F)(F)c1n[c]ccc1S + hydrogen atom, [H] | 108.7 |
| C-H | FC(F)(F)c1nc[c]cc1S + hydrogen atom, [H] | 113.7 |
| C-H | FC(F)(F)c1ncc[c]c1S + hydrogen atom, [H] | 113.1 |
| S-H | FC(F)(F)c1ncccc1[S] + hydrogen atom, [H] | 83.4 |

Fc1cccnc1Br

| bond | radicals formed | bond dissociation enthalpy (kcal/mol) |
| --- | --- | --- |
| C-F | fluorine atom, [F] + Brc1[c]cccn1 | 124.7 |
| C-Br | Fc1[c]nccc1 + bromine atom, [Br] | 76.5 |
| C-H | Fc1[c]ccnc1Br + hydrogen atom, [H] | 114.9 |
| C-H | Fc1c[c]cnc1Br + hydrogen atom, [H] | 114.0 |
| C-H | Fc1cc[c]nc1Br + hydrogen atom, [H] | 109.4 |

Fc1cccnc1C1CC1

| bond | radicals formed | bond dissociation enthalpy (kcal/mol) |
| --- | --- | --- |
| C-F | fluorine atom, [F] + [c]1cccnc1C1CC1 | 125.2 |
| C-C | Fc1[c]nccc1 + [CH]1CC1 | 111.6 |
| C-H | Fc1[c]ccnc1C1CC1 + hydrogen atom, [H] | 114.6 |
| C-H | Fc1c[c]cnc1C1CC1 + hydrogen atom, [H] | 113.7 |
| C-H | Fc1cc[c]nc1C1CC1 + hydrogen atom, [H] | 108.1 |
| C-H | Fc1cccnc1[C]1CC1 + hydrogen atom, [H] | 101.4 |
| C-H | Fc1cccnc1C1[CH]C1 + hydrogen atom, [H] | 109.0 |

Fc1cccnc1Cl

| bond | radicals formed | bond dissociation enthalpy (kcal/mol) |
| --- | --- | --- |
| C-F | fluorine atom, [F] + Clc1[c]cccn1 | 124.7 |
| C-Cl | Fc1[c]nccc1 + chlorine atom, [Cl] | 91.6 |
| C-H | Fc1[c]ccnc1Cl + hydrogen atom, [H] | 115.1 |
| C-H | Fc1c[c]cnc1Cl + hydrogen atom, [H] | 114.2 |
| C-H | Fc1cc[c]nc1Cl + hydrogen atom, [H] | 109.4 |

Fc1ncccc1-c1ccccc1

| bond | radicals formed | bond dissociation enthalpy (kcal/mol) |
| --- | --- | --- |
| C-F | fluorine atom, [F] + [c]1ncccc1-c1ccccc1 | 124.5 |
| C-C | Fc1[c]cccn1 + phenyl radical, [c]1ccccc1 | 119.0 |
| C-H | Fc1n[c]ccc1-c1ccccc1 + hydrogen atom, [H] | 109.0 |
| C-H | Fc1nc[c]cc1-c1ccccc1 + hydrogen atom, [H] | 114.5 |
| C-H | Fc1ncc[c]c1-c1ccccc1 + hydrogen atom, [H] | 112.9 |
| C-H | Fc1ncccc1-c1[c]cccc1 + hydrogen atom, [H] | 112.5 |
| C-H | Fc1ncccc1-c1c[c]ccc1 + hydrogen atom, [H] | 112.8 |
| C-H | Fc1ncccc1-c1cc[c]cc1 + hydrogen atom, [H] | 113.0 |

Fc1ncccc1C(F)(F)F

| bond | radicals formed | bond dissociation enthalpy (kcal/mol) |
| --- | --- | --- |
| C-F | fluorine atom, [F] + FC(F)(F)c1[c]nccc1 | 124.9 |
| C-C | Fc1[c]cccn1 + F[C](F)F | 109.2 |
| C-F | F[C](F)c1cccnc1F + fluorine atom, [F] | 119.2 |
| C-H | Fc1n[c]ccc1C(F)(F)F + hydrogen atom, [H] | 109.3 |
| C-H | Fc1nc[c]cc1C(F)(F)F + hydrogen atom, [H] | 115.3 |
| C-H | Fc1ncc[c]c1C(F)(F)F + hydrogen atom, [H] | 114.6 |